Computed molecules in contact (gas phase, best geometry found, against the relaxed molecules far apart, from a machine-learned potential, ±0.004 eV)

pair	interaction energy (eV)	closest contact
COCCl with CS	-0.175	O···H 2.54 Å